## Electron affinities of radicals, calculated (gas phase, 298.15 K, ±0.5 kcal/mol)

{"radical": "C#CCC=CC(=C)C[NH]", "anion": "C#CCC=CC(=C)C[NH-]", "electron_affinity_kcal_per_mol": 23.8}
{"radical": "C=C(C)C=CC(=C)[NH]", "anion": "C=C(C)C=CC(=C)[NH-]", "electron_affinity_kcal_per_mol": 34.9}
{"radical": "C=C(C#CC)C=C[NH]", "anion": "C=C(C#CC)C=C[NH-]", "electron_affinity_kcal_per_mol": 35.1}
{"radical": "C#CCC(=C)C=C[S]", "anion": "C#CCC(=C)C=C[S-]", "electron_affinity_kcal_per_mol": 54.5}
{"radical": "[C]#CCC=CC(=C)CN", "anion": "[C-]#CCC=CC(=C)CN", "electron_affinity_kcal_per_mol": 71.5}
{"radical": "[C]#CCC(=C)C=CS", "anion": "[C-]#CCC(=C)C=CS", "electron_affinity_kcal_per_mol": 76.4}